Geometry, computed (gas phase, Å, at the energy minimum):

CC(=O)NC[SiH2]CCO, C5H13NO2Si:

Rotational constants (GHz): 2.000, 0.789, 0.606

22
C5H13NO2Si
H 0.8656 -1.8813 1.3553
H 1.2498 2.3144 -0.4853
O -2.8393 -1.5694 -0.8254
H -3.7273 0.1836 1.0098
N -1.0436 -0.2106 -0.5659
H 2.9117 0.3928 -0.6226
H -0.7009 0.6813 -0.2455
H 1.3261 0.9115 1.9448
C 2.4748 0.0557 0.3225
C 1.8311 1.2369 1.0365
C -2.3638 -0.5046 -0.4648
H -2.6426 1.4634 0.4268
C -0.0878 -1.1594 -1.1040
C -3.2171 0.5858 0.1377
H -0.6188 -2.1058 -1.2223
H 2.5832 1.9742 1.3238
O 0.8213 1.8725 0.2502
H 2.2193 -2.5116 -0.5463
H 0.2417 -0.8620 -2.1045
H -3.9753 0.8724 -0.5877
H 3.3161 -0.2943 0.9298
Si 1.3759 -1.4456 0.0370

CC(=O)NC[SiH2]Cc1ccccc1, C10H15NOSi:

Rotational constants (GHz): 0.870, 0.615, 0.439

28
C10H15NOSi
C -0.6118 2.1398 -0.2582
H -0.2199 1.4512 2.3655
H -1.3533 2.0559 -1.0547
C -0.6512 -1.9941 -1.6626
H -2.4286 -0.4500 2.2129
C -0.2590 -1.6565 1.0639
H 2.6090 -0.0188 -1.1855
H 1.1065 -3.2299 -1.6133
H 3.2718 0.3584 0.4137
C 0.4265 -2.6157 -1.0406
C 1.8028 1.7542 -0.2120
H -2.3601 -0.7204 -1.4145
H -0.8145 -2.1255 -2.7232
H -2.2925 2.6133 1.8936
C 2.9185 0.7869 -0.5228
O 1.9976 2.8070 0.3748
C -1.3371 -1.0138 0.4490
Si -1.3285 1.6034 1.4033
H 0.4460 0.4349 -0.9722
C -1.5253 -1.2031 -0.9219
C -2.2032 -0.0598 1.2186
C 0.6135 -2.4498 0.3289
H -3.1541 0.0918 0.7049
H 1.4430 -2.9348 0.8240
H 3.7420 1.3369 -0.9703
H -0.0958 -1.5193 2.1254
N 0.5693 1.3722 -0.6286
H -0.3116 3.1854 -0.1980

CC(=O)NC[SiH2][Si](C)(C)C, C6H17NOSi2:

Rotational constants (GHz): 1.522, 0.592, 0.518

27
C6H17NOSi2
H -2.1746 1.1805 0.7464
C -1.6550 -3.4158 0.1962
H 1.6991 -1.7403 -2.1925
C 1.1817 3.2426 0.0583
Si 0.4801 0.2929 -1.5548
C -0.8243 -2.2209 -0.1902
H 2.0712 -1.3151 -0.5312
C 0.8939 0.7828 1.8304
C -1.5906 2.0853 0.5863
H 0.8424 3.7734 -0.8322
N 0.3428 -2.4734 -0.8121
H 1.9504 0.5369 1.7087
H 1.0640 3.9130 0.9121
H 0.6066 -3.4322 -0.9464
H -1.7030 2.7361 1.4557
H -0.7217 0.1548 -2.4061
H -1.8259 -3.3849 1.2697
Si 0.2092 1.6574 0.3200
H -2.0017 2.6086 -0.2780
O -1.1993 -1.0770 0.0466
H -1.1915 -4.3634 -0.0686
H -2.6210 -3.3365 -0.2967
H 1.5215 0.9000 -2.4376
H 0.3441 -0.1392 2.0180
H 0.8025 1.4216 2.7112
C 1.2526 -1.4261 -1.2488
H 2.2464 3.0390 -0.0643

CC(=O)NC[SiH2]c1ccc([N+](=O)[O-])cc1, C9H12N2O3Si:

Rotational constants (GHz): 1.094, 0.258, 0.231

27
C9H12N2O3Si
N 4.5503 -0.4427 0.0476
O -1.6821 0.5359 1.3223
H 0.7128 -1.7994 -2.0650
C 2.3506 -0.4078 1.1461
O 5.1934 -0.7078 -0.9578
Si -1.4785 -1.4672 -0.1880
H -1.5081 3.1602 1.5772
H -2.1185 -1.9724 1.0330
C -2.4598 -0.1973 -1.2012
C -2.4281 2.7978 1.1269
C 1.1620 -1.3932 -1.1675
C 0.9797 -0.6258 1.1027
H -3.1899 2.7623 1.9032
O 5.0275 0.0054 1.0800
H -3.0186 1.8626 -1.1751
H 0.3831 -0.3999 1.9736
C 0.3591 -1.1184 -0.0525
C -2.1978 1.4025 0.6203
N -2.5886 1.1321 -0.6375
C 3.1006 -0.6783 0.0119
H 2.8393 -0.0338 2.0319
H -2.7468 3.4833 0.3451
H -1.9634 -0.1328 -2.1720
H -1.5195 -2.5944 -1.1643
H -3.4485 -0.6285 -1.3803
C 2.5332 -1.1688 -1.1522
H 3.1565 -1.3734 -2.0082

CC(=O)N[SiH2]COc1ccccc1, C9H13NO2Si:

Rotational constants (GHz): 0.997, 0.570, 0.422

26
C9H13NO2Si
H 0.9694 1.4784 -2.3861
N 0.1226 0.3718 2.1096
C 0.0455 -2.1683 -1.5573
Si -1.5328 -0.1616 2.2637
H -0.2368 -3.1822 -1.3120
C 1.8184 1.9677 1.3400
C -2.3687 -0.4912 0.6092
C 0.3783 1.5953 1.5563
O -1.6718 -1.4969 -0.1362
H -2.3307 0.7984 3.0421
H -2.5386 0.4091 0.0193
H 2.4629 1.5862 2.1295
H 2.1391 1.5314 0.3927
C 1.0846 -1.9010 -2.4331
H -3.3506 -0.9226 0.8150
H 1.6260 -2.7227 -2.8805
H 2.2421 -0.3781 -3.4224
C -0.6649 -1.1173 -0.9715
C 0.7185 0.4517 -2.1568
H 0.9100 -0.2098 2.3414
H 1.9027 3.0473 1.2759
H -0.8519 1.0326 -0.8266
H -1.4229 -1.4461 2.9792
O -0.5506 2.3137 1.2203
C 1.4318 -0.5857 -2.7388
C -0.3314 0.2000 -1.2729

CC(=O)N[SiH2]Cc1ccccc1, C9H13NOSi:

Rotational constants (GHz): 1.235, 0.610, 0.484

25
C9H13NOSi
C 0.0373 -0.2903 3.2499
C -0.8599 2.2786 -0.4290
H 2.3470 -0.1282 -0.8559
H -0.5435 -1.0890 3.7078
H -0.7511 -1.8621 1.3947
H -0.9010 3.0951 0.2790
H 0.7072 0.1489 3.9809
H 0.0280 -2.9201 -0.9696
H 2.2230 -2.9142 0.0324
O 1.9925 -0.4481 1.8700
H -0.6821 -0.6221 -2.9627
H 1.0364 1.5629 0.2856
C 1.4661 -0.5977 -1.2918
C 0.2334 1.4195 -0.4263
H -2.6178 0.9021 -2.9719
H -2.7418 2.7665 -1.3454
C -1.8238 1.0489 -2.2529
C 0.3140 0.3644 -1.3379
N 0.2141 -1.6435 1.2146
H -0.6548 0.4742 2.8956
C -0.7299 0.1905 -2.2485
Si 1.0332 -2.0999 -0.2627
C -1.8941 2.0961 -1.3409
H 1.7273 -0.9393 -2.2960
C 0.8402 -0.7931 2.0809